Computed reaction thermochemistry (isolated molecules, 298.15 K, from a machine-learned potential, ±0.6 kcal/mol)

reaction: type; reaction enthalpy (kcal/mol)
- N#CCOP(=O)(O)O + C → C#N + CCOP(=O)(O)O: exchange of groups with methane; 1.5
- N#CCOP(=O)(O)O + O → N#CCO + O=P(O)(O)O: hydrolysis of the phosphate; 0.3
- N#CCOP(=O)(O)O + O → NC(=O)COP(=O)(O)O: addition of water to the C≡N bond; -26.3
- N#CCOP(=O)(O)O + ClCl → N#CC(Cl)OP(=O)(O)O + Cl: chlorination of a saturated carbon; -23.8
- N#CCOP(=O)(O)O + C → CC#N + COP(=O)(O)O: exchange of groups with methane; -3.2